Reaction enthalpies from bond strengths (computed, gas phase, 298.15 K, bond dissociation enthalpies in kcal/mol, from a machine-learned potential, ±0.5 kcal/mol)

NC1SCCCC1O + chlorine (ClCl) → hydrogen chloride (Cl) + NC1SCC(Cl)CC1O; broken H-C in NC1SCCCC1O 98.4, Cl-Cl in chlorine (ClCl) 57.8; formed H-Cl in hydrogen chloride (Cl) 103.0, C-Cl in NC1SCC(Cl)CC1O 84.3; ΔH 156.2 - 187.3 = -31.1 kcal/mol